Computed tautomeric equilibria (isolated molecules, 298.15 K, ±1.4 to 3 kJ/mol):

tautomer A: tautomer B | ΔH (A to B) (kJ/mol) | ΔG (A to B) (kJ/mol) | B at equilibrium (%)
O=C(C[SiH3])Oc1ccccc1: OC(=C[SiH3])Oc1ccccc1 | 92.7 | 92.9 | <1
CC(=O)ON=CN: C=C(O)ON=CN | 93.8 | 94.2 | <1
CC(=O)ON=CN: C=C(O)ONC=N | 138.3 | 143.6 | <1
CC(=O)ON=CN: CC(=O)ONC=N | 41.9 | 40.7 | <1
CC(=O)SCC(C)C: C=C(O)SCC(C)C | 88.3 | 90.9 | <1
CC(=O)NCOc1cccc(-c2ccccc2)c1: CC(O)=NCOc1cccc(-c2ccccc2)c1 | 52.8 | 55.0 | <1
CC(=O)NCOc1cccc(-c2ccccc2)c1: C=C(O)NCOc1cccc(-c2ccccc2)c1 | 116.7 | 119.1 | <1